**Geometry of CS(=O)(=O)O/C=C\CBr, C4H7BrO3S (calculated, gas phase, Å, at the energy minimum)**

Rotational constants (GHz): 2.111, 0.449, 0.411

16
CS(=O)(=O)O/C=C\CBr C4H7BrO3S
H 2.85 -0.59 -1.17
H -2.41 1.44 -0.45
O 0.27 0.25 1.10
C 1.83 -0.60 -0.80
H -0.21 2.15 0.37
H 1.16 -0.11 -1.51
C -2.22 -0.69 0.13
S 1.83 0.31 0.70
C -0.58 1.14 0.45
Br -1.97 -1.61 -1.58
O 2.17 1.66 0.42
H -3.29 -0.76 0.34
O 2.49 -0.43 1.71
C -1.76 0.72 0.02
H -1.65 -1.26 0.86
H 1.50 -1.61 -0.59